**Computed electron affinities of radicals (isolated molecules, 298.15 K, machine-learned potential, ±2 kJ/mol)**

radical: anion | electron affinity (kJ/mol)
- C=CCC1=CCC[C]1C=O: C=CCC1=CCC[C-]1C=O | 154
- C=CCC1CCC=C1[N]C(C)=O: C=CCC1CCC=C1[N-]C(C)=O | 232
- [CH2]C(=O)NC1=CCCC1CC=C: C=CCC1CCC=C1NC([CH2-])=O | 178
- [CH2]C(=O)C1=CCCC1c1ccccc1: [CH2-]C(=O)C1=CCCC1c1ccccc1 | 197